## Conformers of Cc1cc(O)cc(F)c1NC[P@@](C)c1cnon1 (calculated, isolated molecules, atoms numbered as in the SMILES, hydrogens last, ±0.1 kcal/mol)

conformer: shape | ΔE (kcal/mol)
1: C3-C4-O5-H23 0°; C7-C9-N10-C11 105°; C9-N10-C11-P12 175°; N10-C11-P12-C13 -173°; C11-P12-C14-C15 77° | 0.00
2: C3-C4-O5-H23 0°; C7-C9-N10-C11 -58°; C9-N10-C11-P12 -162°; N10-C11-P12-C13 -47°; C11-P12-C14-C15 84° | 0.40
3: C3-C4-O5-H23 -180°; C7-C9-N10-C11 106°; C9-N10-C11-P12 164°; N10-C11-P12-C13 -46°; C11-P12-C14-C15 -174°; hydrogen bond N10-H···N18 2.28 Å | 0.45
4: C3-C4-O5-H23 1°; C7-C9-N10-C11 -61°; C9-N10-C11-P12 -171°; N10-C11-P12-C13 -44°; C11-P12-C14-C15 103°; hydrogen bond N10-H···N18 2.29 Å | 0.53
5: C3-C4-O5-H23 179°; C7-C9-N10-C11 -60°; C9-N10-C11-P12 -165°; N10-C11-P12-C13 -47°; C11-P12-C14-C15 88° | 0.57